**Isomers, computed (isolated molecules, 298.15 K)**

C11H14ClNO (±0.6 kcal/mol):

| isomer | enthalpy above the lowest of these (kcal/mol) |
| --- | --- |
| CC(C)[C@@H](Cl)NC(=O)c1ccccc1 | 0.0 |
| CC(C)CNC(=O)c1cccc(Cl)c1 | 2.3 |
| O=CN(CCCl)CCc1ccccc1 | 12.3 |
| N=C(CCCl)OCCc1ccccc1 | 19.7 |
| Cc1ccc(COC(=N)CCCl)cc1 | 19.7 |
| CCCC(=N)OCc1ccc(Cl)cc1 | 20.0 |
| Cl[C@@H]1CN(Cc2ccccc2)CCO1 | 29.9 |
| ClN1CCO[C@@H](Cc2ccccc2)C1 | 48.1 |

C11H13N3O4 (±0.8 kcal/mol):

| isomer | enthalpy above the lowest of these (kcal/mol) |
| --- | --- |
| O=C(O)C[C@@H](/C=C/[C@@]1(C(=O)O)CN1)c1cn[nH]c1 | 0.0 |
| COC(=O)c1ccc([C@@H](O)n2ccc(NO)c2)[nH]1 | 22.8 |
| CC(=O)NCOC(=N)Cc1ccc([N+](=O)[O-])cc1 | 28.3 |
| CO/C(Cc1ccc([N+](=O)[O-])cc1)=N/CC(N)=O | 35.7 |

C14H12ClF2NO3 (±0.3 kcal/mol):

| isomer | enthalpy above the lowest of these (kcal/mol) |
| --- | --- |
| FC(F)c1oncc1O[C@@H](Cl)/C=C\OCc1ccccc1 | 0.0 |
| FC(F)c1oncc1O[C@@H](Cl)/C=C/OCc1ccccc1 | 0.8 |

C8H7FO2S (±0.2 kcal/mol):

| isomer | enthalpy above the lowest of these (kcal/mol) |
| --- | --- |
| O=C(/C=C(\O)F)Cc1cccs1 | 0.0 |
| O=C(/C=C(/O)F)Cc1cccs1 | 14.2 |

C14H13F4NO2S (±0.3 kcal/mol):

| isomer | enthalpy above the lowest of these (kcal/mol) |
| --- | --- |
| C=C(/C=N/O)[C@@H]1Cc2ccccc2[C@](F)(OC(F)(F)F)CS1 | 0.0 |
| C=C(/C=N/O)[C@@H]1Cc2ccccc2[C@@](F)(OC(F)(F)F)CS1 | 0.3 |
| C=C(/C=N\O)[C@@H]1Cc2ccccc2[C@](F)(OC(F)(F)F)CS1 | 4.0 |
| C=C(/C=N\O)[C@@H]1Cc2ccccc2[C@@](F)(OC(F)(F)F)CS1 | 6.5 |

C15H17N5O2S (±1 kcal/mol):

| isomer | enthalpy above the lowest of these (kcal/mol) |
| --- | --- |
| NCC1(C(=O)Cc2cccnc2NC(=O)c2ncsn2)CCC1 | 0.0 |
| CCc1cncc2c(O[C@@H]3CCCc4nsnc43)n(CO)nc12 | 10.6 |
| COC(=O)/C(=C\[C@@H]1CCSc2nncnc21)CNc1cc[nH]c1 | 35.1 |

C10H7ClF3NO2 (±0.7 kcal/mol):

| isomer | enthalpy above the lowest of these (kcal/mol) |
| --- | --- |
| N#C[C@@](O)(Cc1ccc(Cl)cc1)OC(F)(F)F | 0.0 |
| O=C(CC(F)(F)F)O/N=C/c1ccc(Cl)cc1 | 20.9 |

C4H7N3S (±0.4 kcal/mol):

| isomer | enthalpy above the lowest of these (kcal/mol) |
| --- | --- |
| CN(C)c1ncns1 | 0.0 |
| CNCc1ncns1 | 3.2 |
| CCc1nnc(S)[nH]1 | 3.9 |
| CC(C)c1nnsn1 | 8.7 |
| CSc1cnn(C)n1 | 18.6 |
| CN(C)c1csnn1 | 25.3 |
| CN(C)c1cnns1 | 27.4 |